**Calculated bond dissociation enthalpy by substituent (isolated molecules, 298.15 K, machine-learned potential, ±0.5 kcal/mol)**

substituent,molecule,product,bond dissociation enthalpy (kcal/mol)
2-furyl,N#CNC(C(=O)O)c1ccco1,N#C[NH] + O=C(O)[CH]c1ccco1,54.5
4-cyanophenyl,N#CNC(C(=O)O)c1ccc(C#N)cc1,N#C[NH] + N#Cc1ccc([CH]C(=O)O)cc1,59.8
4-fluorophenyl,N#CNC(C(=O)O)c1ccc(F)cc1,N#C[NH] + O=C(O)[CH]c1ccc(F)cc1,60.1
trifluoromethoxy,N#CNC(OC(F)(F)F)C(=O)O,N#C[NH] + O=C(O)[CH]OC(F)(F)F,70.0
H,N#CNCC(=O)O,N#C[NH] + [CH2]C(=O)O,72.4
aminomethyl,N#CNC(CN)C(=O)O,N#C[NH] + NC[CH]C(=O)O,74.7

substituent,molecule,product,bond dissociation enthalpy (kcal/mol)
isopropyl,CCCCCCC(C)C,CCC[CH]CCC(C)C + [H],98.3
methoxy,CCCCCCOC,CCC[CH]CCOC + [H],98.5
cyclopropyl,CCCCCCC1CC1,CCC[CH]CCC1CC1 + [H],98.6
ethyl,CCCCCCCC,CCC[CH]CCCC + [H],98.6
formyl,CCCCCCC=O,CCC[CH]CCC=O + [H],98.7
hydroxymethyl,CCCCCCCO,CCC[CH]CCCO + [H],98.8
carbamoyl,CCCCCCC(N)=O,CCC[CH]CCC(N)=O + [H],98.8
benzyl,CCCCCCCc1ccccc1,CCC[CH]CCCc1ccccc1 + [H],98.8
carboxy,CCCCCCC(=O)O,CCC[CH]CCC(=O)O + [H],98.8
methylthio,CCCCCCSC,CCC[CH]CCSC + [H],98.8
acetamido,CCCCCCNC(C)=O,CCC[CH]CCNC(C)=O + [H],98.8
methyl,CCCCCCC,CCC[CH]CCC + [H],98.9
H,CCCCCC,CC[CH]CCC + [H],98.9
aminomethyl,CCCCCCCN,CCC[CH]CCCN + [H],98.9
tert-butyl,CCCCCCC(C)(C)C,CCC[CH]CCC(C)(C)C + [H],98.9
acetyl,CCCCCCC(C)=O,CCC[CH]CCC(C)=O + [H],99.0
vinyl,C=CCCCCCC,C=CCC[CH]CCC + [H],99.0
mercapto,CCCCCCS,CCC[CH]CCS + [H],99.0
dimethylamino,CCCCCCN(C)C,CCC[CH]CCN(C)C + [H],99.1
methoxycarbonyl,CCCCCCC(=O)OC,CCC[CH]CCC(=O)OC + [H],99.1
ethynyl,C#CCCCCCC,C#CCC[CH]CCC + [H],99.1
bromo,CCCCCCBr,CCC[CH]CCBr + [H],99.1
chloro,CCCCCCCl,CCC[CH]CCCl + [H],99.1
fluoro,CCCCCCF,CCC[CH]CCF + [H],99.1
trifluoromethyl,CCCCCCC(F)(F)F,CCC[CH]CCC(F)(F)F + [H],99.2
methylsulfonyl,CCCCCCS(C)(=O)=O,CCC[CH]CCS(C)(=O)=O + [H],99.3
cyano,CCCCCCC#N,CCC[CH]CCC#N + [H],99.3
nitro,CCCCCC[N+](=O)[O-],CCC[CH]CC[N+](=O)[O-] + [H],99.3
acetoxy,CCCCCCOC(C)=O,CCC[CH]CCOC(C)=O + [H],99.4

substituent,molecule,product,bond dissociation enthalpy (kcal/mol)
2-furyl,CC(O)(C#N)c1ccco1,[CH3] + N#C[C](O)c1ccco1,68.1
formyl,CC(O)(C#N)C=O,[CH3] + N#C[C](O)C=O,68.1
vinyl,C=CC(C)(O)C#N,C=C[C](O)C#N + [CH3],68.3
isopropenyl,C=C(C)C(C)(O)C#N,C=C(C)[C](O)C#N + [CH3],68.4
4-nitrophenyl,CC(O)(C#N)c1ccc([N+](=O)[O-])cc1,[CH3] + N#C[C](O)c1ccc([N+](=O)[O-])cc1,68.7
4-cyanophenyl,CC(O)(C#N)c1ccc(C#N)cc1,[CH3] + N#C[C](O)c1ccc(C#N)cc1,68.7
4-(trifluoromethyl)phenyl,CC(O)(C#N)c1ccc(C(F)(F)F)cc1,[CH3] + N#C[C](O)c1ccc(C(F)(F)F)cc1,69.3
phenyl,CC(O)(C#N)c1ccccc1,[CH3] + N#C[C](O)c1ccccc1,69.4
4-fluorophenyl,CC(O)(C#N)c1ccc(F)cc1,[CH3] + N#C[C](O)c1ccc(F)cc1,69.5
4-pyridyl,CC(O)(C#N)c1ccncc1,[CH3] + N#C[C](O)c1ccncc1,69.7
dihydroxyboryl,CC(O)(C#N)B(O)O,[CH3] + N#C[C](O)B(O)O,70.0
ethynyl,C#CC(C)(O)C#N,C#C[C](O)C#N + [CH3],70.6
2-thienyl,CC(O)(C#N)c1cccs1,[CH3] + N#C[C](O)c1cccs1,70.8
silyl,CC(O)([SiH3])C#N,[CH3] + N#C[C](O)[SiH3],73.6
dimethylamino,CN(C)C(C)(O)C#N,CN(C)[C](O)C#N + [CH3],76.2
acetamido,CC(=O)NC(C)(O)C#N,CC(=O)N[C](O)C#N + [CH3],76.8
tert-butyl,CC(C)(C)C(C)(O)C#N,CC(C)(C)[C](O)C#N + [CH3],76.9
methylthio,CSC(C)(O)C#N,CS[C](O)C#N + [CH3],77.4
isopropyl,CC(C)C(C)(O)C#N,CC(C)[C](O)C#N + [CH3],77.8
methyl,CC(C)(O)C#N,[CH3] + C[C](O)C#N,77.8
mercapto,CC(O)(S)C#N,[CH3] + N#C[C](O)S,77.8
nitro,CC(O)(C#N)[N+](=O)[O-],[CH3] + N#C[C](O)[N+](=O)[O-],78.0
ethyl,CCC(C)(O)C#N,CC[C](O)C#N + [CH3],78.4
2-oxopropyl,CC(=O)CC(C)(O)C#N,CC(=O)C[C](O)C#N + [CH3],78.7
2-hydroxyethyl,CC(O)(C#N)CCO,[CH3] + N#C[C](O)CCO,78.8
carboxymethyl,CC(O)(C#N)CC(=O)O,[CH3] + N#C[C](O)CC(=O)O,79.5
methoxymethyl,COCC(C)(O)C#N,COC[C](O)C#N + [CH3],79.6
chloromethyl,CC(O)(C#N)CCl,[CH3] + N#C[C](O)CCl,80.0
allyl,C=CCC(C)(O)C#N,C=CC[C](O)C#N + [CH3],80.5
benzyl,CC(O)(C#N)Cc1ccccc1,[CH3] + N#C[C](O)Cc1ccccc1,80.5
propargyl,C#CCC(C)(O)C#N,C#CC[C](O)C#N + [CH3],80.6
methylsulfonyl,CC(O)(C#N)S(C)(=O)=O,[CH3] + CS(=O)(=O)[C](O)C#N,80.7
cyanomethyl,CC(O)(C#N)CC#N,[CH3] + N#CC[C](O)C#N,80.8
hydroxymethyl,CC(O)(C#N)CO,[CH3] + N#C[C](O)CO,81.4
difluoromethyl,CC(O)(C#N)C(F)F,[CH3] + N#C[C](O)C(F)F,82.4
bromo,CC(O)(Br)C#N,[CH3] + N#C[C](O)Br,83.1
hydroxy,CC(O)(O)C#N,[CH3] + N#C[C](O)O,83.2
phenoxy,CC(O)(C#N)Oc1ccccc1,[CH3] + N#C[C](O)Oc1ccccc1,83.9
trifluoromethoxy,CC(O)(C#N)OC(F)(F)F,[CH3] + N#C[C](O)OC(F)(F)F,85.8
acetoxy,CC(=O)OC(C)(O)C#N,CC(=O)O[C](O)C#N + [CH3],85.9